## Enthalpies of homolysis, calculated (isolated molecules, 298.15 K, from a machine-learned potential, ±0.6 kcal/mol)

### CSc1c[nH]c2cc(C(=O)O)ccc12

bond: radicals formed | enthalpy of homolysis (kcal/mol)
- C-H: CSc1[c][nH]c2cc(C(=O)O)ccc12 + hydrogen atom ([H]) | 120.0
- C-H: CSc1c[nH]c2[c]c(C(=O)O)ccc12 + hydrogen atom ([H]) | 114.7
- C-H: CSc1c[nH]c2cc(C(=O)O)[c]cc12 + hydrogen atom ([H]) | 114.1
- C-H: CSc1c[nH]c2cc(C(=O)O)c[c]c12 + hydrogen atom ([H]) | 114.0
- C-O: CSc1c[nH]c2cc([C]=O)ccc12 + hydroxyl radical ([OH]) | 109.2
- O-H: CSc1c[nH]c2cc(C([O])=O)ccc12 + hydrogen atom ([H]) | 109.0
- C-C: CSc1c[nH]c2c[c]ccc12 + O=[C]O | 108.3
- C-H: [CH2]Sc1c[nH]c2cc(C(=O)O)ccc12 + hydrogen atom ([H]) | 94.5
- C-S: C[S] + O=C(O)c1ccc2[c]c[nH]c2c1 | 94.1
- N-H: CSC1=C[N]c2cc(C(=O)O)ccc21 + hydrogen atom ([H]) | 86.3
- C-S: methyl radical ([CH3]) + O=C(O)c1ccc2c([S])c[nH]c2c1 | 62.3

### NCC1OC1Cc1ccccc1

- C-H: NCC1OC1Cc1cc[c]cc1 + hydrogen atom ([H]) | 112.9
- C-H: NCC1OC1Cc1[c]cccc1 + hydrogen atom ([H]) | 112.5
- C-H: NCC1OC1Cc1c[c]ccc1 + hydrogen atom ([H]) | 112.5
- C-H: NC[C]1OC1Cc1ccccc1 + hydrogen atom ([H]) | 103.0
- C-H: NCC1O[C]1Cc1ccccc1 + hydrogen atom ([H]) | 102.7
- N-H: [NH]CC1OC1Cc1ccccc1 + hydrogen atom ([H]) | 100.6
- C-C: [CH2]C1OC1CN + phenyl radical ([c]1ccccc1) | 100.2
- C-C: [CH2]N + [CH]1OC1Cc1ccccc1 | 89.3
- C-H: N[CH]C1OC1Cc1ccccc1 + hydrogen atom ([H]) | 88.8
- C-H: NCC1OC1[CH]c1ccccc1 + hydrogen atom ([H]) | 88.3
- C-C: NCC1[CH]O1 + benzyl radical ([CH2]c1ccccc1) | 84.0
- C-N: amino radical ([NH2]) + [CH2]C1OC1Cc1ccccc1 | 83.8